Calculated positions (Å), relaxed molecules. Atoms in the order of the SMILES, hydrogens last

## CS(=O)(=O)[C@H](O)C(=O)CS

Positions:
C1 -1.603 1.848 -0.935
S2 -0.937 0.232 -0.722
O3 -0.562 -0.289 -2.002
O4 -1.814 -0.527 0.131
C5 0.585 0.547 0.222
O6 1.278 1.602 -0.342
C7 1.429 -0.733 0.191
O8 2.524 -0.654 -0.316
C9 0.883 -2.016 0.753
S10 0.291 -1.865 2.461
H11 -2.513 1.708 -1.514
H12 -0.883 2.453 -1.475
H13 -1.831 2.269 0.040
H14 0.266 0.773 1.242
H15 2.071 1.206 -0.739
H16 0.066 -2.366 0.125
H17 1.683 -2.752 0.740
H18 -0.936 -1.438 2.136

Bonds of each atom but hydrogen, with their lengths:
C1: S2 1.761, H11 1.088, H12 1.084, H13 1.086
S2: C1 1.761, O3 1.432, O4 1.440, C5 1.818
O3: S2 1.432
O4: S2 1.440
C5: S2 1.818, O6 1.383, C7 1.534, H14 1.092
O6: C5 1.383, H15 0.971
C7: C5 1.534, O8 1.209, C9 1.503
O8: C7 1.209
C9: C7 1.503, S10 1.814, H16 1.088, H17 1.087
S10: C9 1.814, H18 1.339

Angles: C1–S2–O3 109°, C1–S2–O4 109°, C1–S2–C5 103°, O3–S2–O4 120°, O3–S2–C5 108°, O4–S2–C5 107°, S2–C5–O6 110°, S2–C5–C7 108°, O6–C5–C7 111°, C5–C7–O8 117°, C5–C7–C9 120°, O8–C7–C9 123°, C7–C9–S10 114°

## C=C[C@H](CC)N/C=C/c1cccs1

Positions:
C1 -0.022 -2.850 0.496
C2 -0.744 -2.182 -0.400
C3 -1.528 -0.934 -0.101
C4 -3.028 -1.186 -0.232
C5 -3.880 -0.011 0.226
N6 -1.160 0.170 -0.971
C7 0.083 0.763 -0.913
C8 1.001 0.621 0.061
C9 2.254 1.349 0.106
C10 3.247 1.214 1.045
C11 4.364 2.064 0.815
C12 4.210 2.838 -0.295
S13 2.704 2.540 -1.065
H14 0.054 -2.509 1.521
H15 0.512 -3.752 0.235
H16 -0.799 -2.537 -1.425
H17 -1.317 -0.623 0.927
H18 -3.269 -2.076 0.350
H19 -3.249 -1.433 -1.276
H20 -3.651 0.887 -0.343
H21 -4.939 -0.233 0.108
H22 -3.696 0.207 1.278
H23 -1.562 0.125 -1.893
H24 0.273 1.443 -1.735
H25 0.842 -0.076 0.871
H26 3.171 0.522 1.871
H27 5.239 2.096 1.446
H28 4.890 3.564 -0.706

Bonds of each atom but hydrogen, with their lengths:
C1: C2 1.331, H14 1.083, H15 1.080
C2: C1 1.331, C3 1.504, H16 1.086
C3: C2 1.504, C4 1.527, N6 1.453, H17 1.095
C4: C3 1.527, C5 1.522, H18 1.090, H19 1.095
C5: C4 1.522, H20 1.087, H21 1.088, H22 1.090
N6: C3 1.453, C7 1.378, H23 1.007
C7: N6 1.378, C8 1.346, H24 1.084
C8: C7 1.346, C9 1.450, H25 1.080
C9: C8 1.450, C10 1.373, S13 1.730
C10: C9 1.373, C11 1.422, H26 1.080
C11: C10 1.422, C12 1.362, H27 1.079
C12: C11 1.362, S13 1.717, H28 1.076
S13: C9 1.730, C12 1.717

Angles: C1–C2–C3 124°, C2–C3–C4 111°, C2–C3–N6 112°, C4–C3–N6 109°, C3–C4–C5 113°, C3–N6–C7 122°, N6–C7–C8 127°, C7–C8–C9 124°, C8–C9–C10 127°, C8–C9–S13 123°, C10–C9–S13 110°, C9–C10–C11 113°, C10–C11–C12 112°, C11–C12–S13 111°, C9–S13–C12 93°

## C=C[C@H]1CC[C@@H](C(C)C)C1=O

Positions:
C1 -1.408 1.860 -2.088
C2 -1.991 1.413 -0.977
C3 -2.028 -0.014 -0.498
C4 -1.281 -1.030 -1.360
C5 0.169 -0.973 -0.859
C6 0.025 -0.838 0.659
C7 1.192 -0.253 1.452
C8 1.560 1.155 0.999
C9 2.405 -1.175 1.390
C10 -1.269 -0.053 0.835
O11 -1.637 0.476 1.855
H12 -1.430 2.911 -2.335
H13 -0.901 1.203 -2.781
H14 -2.474 2.118 -0.310
H15 -3.067 -0.289 -0.307
H16 -1.690 -2.025 -1.171
H17 -1.374 -0.837 -2.426
H18 0.743 -1.850 -1.151
H19 0.668 -0.094 -1.268
H20 -0.199 -1.833 1.067
H21 0.852 -0.191 2.489
H22 1.968 1.155 -0.013
H23 2.320 1.574 1.658
H24 0.697 1.821 1.019
H25 3.217 -0.787 2.005
H26 2.161 -2.177 1.745
H27 2.775 -1.261 0.367

Bonds of each atom but hydrogen, with their lengths:
C1: C2 1.332, H12 1.080, H13 1.081
C2: C1 1.332, C3 1.506, H14 1.084
C3: C2 1.506, C4 1.528, C10 1.534, H15 1.092
C4: C3 1.528, C5 1.535, H16 1.092, H17 1.087
C5: C4 1.535, C6 1.531, H18 1.088, H19 1.090
C6: C5 1.531, C7 1.527, C10 1.524, H20 1.098
C7: C6 1.527, C8 1.524, C9 1.525, H21 1.093
C8: C7 1.524, H22 1.091, H23 1.090, H24 1.090
C9: C7 1.525, H25 1.090, H26 1.091, H27 1.091
C10: C3 1.534, C6 1.524, O11 1.207
O11: C10 1.207

Angles: C1–C2–C3 126°, C2–C3–C4 116°, C2–C3–C10 107°, C4–C3–C10 103°, C3–C4–C5 105°, C4–C5–C6 104°, C5–C6–C7 118°, C5–C6–C10 104°, C7–C6–C10 113°, C6–C7–C8 113°, C6–C7–C9 111°, C8–C7–C9 111°, C3–C10–C6 109°, C3–C10–O11 125°, C6–C10–O11 126°

## COc1ccc(C[C@H](Br)OC)cc1

Positions:
C1 -1.363 -0.419 -4.285
O2 -0.119 -0.333 -3.619
C3 -0.143 0.085 -2.326
C4 1.098 0.148 -1.685
C5 1.180 0.560 -0.369
C6 0.031 0.924 0.345
C7 0.104 1.343 1.790
C8 0.180 0.138 2.702
Br9 -0.097 0.750 4.593
O10 1.393 -0.474 2.563
C11 1.461 -1.762 3.156
C12 -1.192 0.857 -0.307
C13 -1.295 0.444 -1.635
H14 -2.031 -1.120 -3.783
H15 -1.845 0.559 -4.349
H16 -1.144 -0.779 -5.284
H17 1.981 -0.132 -2.242
H18 2.142 0.596 0.122
H19 -0.780 1.920 2.056
H20 0.980 1.963 1.983
H21 -0.651 -0.554 2.557
H22 0.667 -2.404 2.768
H23 2.428 -2.177 2.893
H24 1.371 -1.685 4.241
H25 -2.094 1.140 0.222
H26 -2.264 0.412 -2.108

Bonds of each atom but hydrogen, with their lengths:
C1: O2 1.414, H14 1.091, H15 1.092, H16 1.084
O2: C1 1.414, C3 1.359
C3: O2 1.359, C4 1.398, C13 1.390
C4: C3 1.398, C5 1.381, H17 1.081
C5: C4 1.381, C6 1.401, H18 1.081
C6: C5 1.401, C7 1.506, C12 1.388
C7: C6 1.506, C8 1.513, H19 1.089, H20 1.090
C8: C7 1.513, Br9 2.007, O10 1.366, H21 1.091
Br9: C8 2.007
O10: C8 1.366, C11 1.420
C11: O10 1.420, H22 1.092, H23 1.085, H24 1.091
C12: C6 1.388, C13 1.395, H25 1.083
C13: C3 1.390, C12 1.395, H26 1.079

Angles: C1–O2–C3 117°, O2–C3–C4 116°, O2–C3–C13 125°, C4–C3–C13 120°, C3–C4–C5 120°, C4–C5–C6 121°, C5–C6–C7 121°, C5–C6–C12 118°, C7–C6–C12 120°, C6–C7–C8 111°, C7–C8–Br9 109°, C7–C8–O10 110°, Br9–C8–O10 111°, C8–O10–C11 114°, C6–C12–C13 122°, C3–C13–C12 119°

## C=C[C@H](F)S/C=C/[Si](C)(C)C

Positions:
C1 3.242 1.919 -0.333
C2 3.534 0.693 0.094
C3 3.512 -0.520 -0.777
F4 3.250 -0.164 -2.085
S5 2.349 -1.782 -0.213
C6 0.869 -0.846 -0.117
C7 -0.328 -1.383 0.157
Si8 -1.877 -0.358 0.262
C9 -3.102 -0.960 -1.013
C10 -2.625 -0.541 1.964
C11 -1.448 1.431 -0.059
H12 2.974 2.103 -1.362
H13 3.274 2.759 0.345
H14 3.804 0.505 1.125
H15 4.476 -1.029 -0.760
H16 0.996 0.215 -0.294
H17 -0.378 -2.458 0.319
H18 -2.698 -0.862 -2.021
H19 -4.031 -0.389 -0.965
H20 -3.349 -2.011 -0.854
H21 -2.849 -1.587 2.182
H22 -1.942 -0.181 2.735
H23 -3.555 0.022 2.047
H24 -2.347 2.047 -0.004
H25 -0.740 1.813 0.678
H26 -1.014 1.568 -1.051

Bonds of each atom but hydrogen, with their lengths:
C1: C2 1.331, H12 1.079, H13 1.080
C2: C1 1.331, C3 1.493, H14 1.082
C3: C2 1.493, F4 1.381, S5 1.806, H15 1.090
F4: C3 1.381
S5: C3 1.806, C6 1.754
C6: S5 1.754, C7 1.340, H16 1.083
C7: C6 1.340, Si8 1.860, H17 1.088
Si8: C7 1.860, C9 1.868, C10 1.868, C11 1.868
C9: Si8 1.868, H18 1.090, H19 1.092, H20 1.091
C10: Si8 1.868, H21 1.092, H22 1.091, H23 1.090
C11: Si8 1.868, H24 1.091, H25 1.091, H26 1.091

Angles: C1–C2–C3 124°, C2–C3–F4 110°, C2–C3–S5 113°, F4–C3–S5 111°, C3–S5–C6 101°, S5–C6–C7 123°, C6–C7–Si8 122°, C7–Si8–C9 109°, C7–Si8–C10 109°, C7–Si8–C11 109°, C9–Si8–C10 109°, C9–Si8–C11 110°, C10–Si8–C11 110°

## COc1ccc(N(C)C)cc1

Positions:
C1 0.728 -3.525 -2.147
O2 1.224 -3.017 -0.928
C3 0.788 -1.775 -0.564
C4 -0.115 -1.007 -1.285
C5 -0.498 0.252 -0.819
C6 0.016 0.782 0.368
N7 -0.329 2.067 0.806
C8 -0.105 2.352 2.209
C9 -1.562 2.614 0.278
C10 0.917 -0.020 1.089
C11 1.299 -1.268 0.629
H12 -0.358 -3.639 -2.119
H13 1.189 -4.499 -2.277
H14 1.000 -2.879 -2.985
H15 -0.542 -1.364 -2.210
H16 -1.205 0.812 -1.409
H17 -0.447 3.363 2.416
H18 -0.636 1.659 2.875
H19 0.956 2.311 2.445
H20 -1.486 2.766 -0.797
H21 -1.736 3.586 0.733
H22 -2.430 1.972 0.476
H23 1.336 0.327 2.021
H24 1.994 -1.871 1.194

Bonds of each atom but hydrogen, with their lengths:
C1: O2 1.411, H12 1.092, H13 1.085, H14 1.092
O2: C1 1.411, C3 1.366
C3: O2 1.366, C4 1.387, C11 1.393
C4: C3 1.387, C5 1.396, H15 1.080
C5: C4 1.396, C6 1.398, H16 1.078
C6: C5 1.398, N7 1.401, C10 1.405
N7: C6 1.401, C8 1.449, C9 1.449
C8: N7 1.449, H17 1.087, H18 1.098, H19 1.088
C9: N7 1.449, H20 1.088, H21 1.087, H22 1.098
C10: C6 1.405, C11 1.384, H23 1.079
C11: C3 1.393, C10 1.384, H24 1.080

Angles: C1–O2–C3 116°, O2–C3–C4 125°, O2–C3–C11 116°, C4–C3–C11 119°, C3–C4–C5 120°, C4–C5–C6 122°, C5–C6–N7 122°, C5–C6–C10 117°, N7–C6–C10 121°, C6–N7–C8 116°, C6–N7–C9 116°, C8–N7–C9 114°, C6–C10–C11 121°, C3–C11–C10 121°